Conformers, computed (isolated molecules, atoms numbered as in the SMILES, hydrogens last, ±0.4 kJ/mol)

C[S@](=O)[C@@H](O)/C=C\N

conformer,shape,relative energy (kJ/mol)
1,C1-S2-C4-O5 53°; S2-C4-O5-H13 87°; S2-C4-C6-C7 -81°; C6-C7-N8-H16 47°; hydrogen bond N8-H···O3 1.91 Å,0.0
2,C1-S2-C4-O5 159°; S2-C4-O5-H13 -44°; S2-C4-C6-C7 -80°; C6-C7-N8-H16 -22°; hydrogen bond O5-H···O3 2.15 Å; hydrogen bond N8-H···O5 2.12 Å,3.4
3,C1-S2-C4-O5 159°; S2-C4-O5-H13 -46°; S2-C4-C6-C7 -80°; C6-C7-N8-H16 5°; hydrogen bond O5-H···O3 2.18 Å; hydrogen bond N8-H···O5 2.16 Å,6.6
4,C1-S2-C4-O5 75°; S2-C4-O5-H13 34°; S2-C4-C6-C7 -147°; C6-C7-N8-H16 21°; hydrogen bond O5-H···O3 1.93 Å; hydrogen bond N8-H···O5 2.11 Å,7.5
5,C1-S2-C4-O5 158°; S2-C4-O5-H13 -43°; S2-C4-C6-C7 102°; C6-C7-N8-H16 23°; hydrogen bond O5-H···O3 2.17 Å,8.9

C#CC/C=N\C(=O)CC#N

conformer,shape,relative energy (kJ/mol)
1,C2-C3-C4-N5 -142°; C4-N5-C6-O7 82°; N5-C6-C8-C9 58°,0.0
2,C2-C3-C4-N5 -167°; C4-N5-C6-O7 -76°; N5-C6-C8-C9 -59°,2.4
3,C2-C3-C4-N5 -158°; C4-N5-C6-O7 -76°; N5-C6-C8-C9 -60°,2.5

CCc1c[nH]cc1Cc1ccc(P(C)C)cc1

conformer,shape,relative energy (kJ/mol)
1,C1-C2-C3-C4 84°; C6-C7-C8-C9 -117°; C7-C8-C9-C10 -125°; C11-C12-P13-C14 -132°,0.0
2,C1-C2-C3-C4 85°; C6-C7-C8-C9 -114°; C7-C8-C9-C10 -126°; C11-C12-P13-C14 -132°,0.1
3,C1-C2-C3-C4 85°; C6-C7-C8-C9 -115°; C7-C8-C9-C10 51°; C11-C12-P13-C14 -130°,0.4
4,C1-C2-C3-C4 112°; C6-C7-C8-C9 122°; C7-C8-C9-C10 -45°; C11-C12-P13-C14 47°,1.1
5,C1-C2-C3-C4 109°; C6-C7-C8-C9 122°; C7-C8-C9-C10 -40°; C11-C12-P13-C14 -129°,1.5

Cc1ccccc1/C(=C\c1nnsn1)[Si](C)(C)CC(C)(C)C

conformer,shape,relative energy (kJ/mol)
1,C6-C7-C8-C9 -95°; C8-C9-C10-N11 173°; C7-C8-Si15-C16 -71°; C8-Si15-C18-C19 -85°; Si15-C18-C19-C20 170°,0.0
2,C6-C7-C8-C9 -98°; C8-C9-C10-N11 176°; C7-C8-Si15-C16 46°; C8-Si15-C18-C19 166°; Si15-C18-C19-C20 -75°,0.7
3,C6-C7-C8-C9 -104°; C8-C9-C10-N11 177°; C7-C8-Si15-C16 -78°; C8-Si15-C18-C19 164°; Si15-C18-C19-C20 167°,0.8
4,C6-C7-C8-C9 -102°; C8-C9-C10-N11 171°; C7-C8-Si15-C16 -76°; C8-Si15-C18-C19 -109°; Si15-C18-C19-C20 -63°,2.4
5,C6-C7-C8-C9 -99°; C8-C9-C10-N11 177°; C7-C8-Si15-C16 -159°; C8-Si15-C18-C19 87°; Si15-C18-C19-C20 -48°,3.0

O=[N+]([O-])c1ccc(C[C@H](O)C2CC2)cc1

conformer,shape,relative energy (kJ/mol)
1,O1-N2-C4-C5 1°; C6-C7-C8-C9 -77°; C7-C8-C9-O10 70°; C8-C9-O10-H21 -166°; C8-C9-C11-C12 -86°,0.0
2,O1-N2-C4-C5 0°; C6-C7-C8-C9 -98°; C7-C8-C9-O10 -172°; C8-C9-O10-H21 -167°; C8-C9-C11-C12 -161°,0.5
3,O1-N2-C4-C5 0°; C6-C7-C8-C9 -99°; C7-C8-C9-O10 -66°; C8-C9-O10-H21 -175°; C8-C9-C11-C12 -159°,1.1
4,O1-N2-C4-C5 -180°; C6-C7-C8-C9 -84°; C7-C8-C9-O10 -61°; C8-C9-O10-H21 63°; C8-C9-C11-C12 156°,3.7
5,O1-N2-C4-C5 1°; C6-C7-C8-C9 -84°; C7-C8-C9-O10 65°; C8-C9-O10-H21 -77°; C8-C9-C11-C12 -154°,4.1

C=CN(C)[C@]1(C/C=N\c2ccccc2)c2nn[nH]c2C[C@H]1N(C)C

conformer,shape,relative energy (kJ/mol)
1,C1-C2-N3-C4 -1°; C2-N3-C5-C6 -21°; N3-C5-C6-C7 -67°; C5-C6-C7-N8 -111°; C7-N8-C9-C10 -76°,0.0
2,C1-C2-N3-C4 -9°; C2-N3-C5-C6 92°; N3-C5-C6-C7 -58°; C5-C6-C7-N8 135°; C7-N8-C9-C10 64°,0.4
3,C1-C2-N3-C4 11°; C2-N3-C5-C6 -55°; N3-C5-C6-C7 -58°; C5-C6-C7-N8 135°; C7-N8-C9-C10 -108°,2.2
4,C1-C2-N3-C4 0°; C2-N3-C5-C6 170°; N3-C5-C6-C7 -58°; C5-C6-C7-N8 141°; C7-N8-C9-C10 -118°,4.4
5,C1-C2-N3-C4 13°; C2-N3-C5-C6 -68°; N3-C5-C6-C7 67°; C5-C6-C7-N8 -130°; C7-N8-C9-C10 -85°,5.1